Reaction enthalpies from bond strengths (computed, isolated molecules, 298.15 K, bond dissociation enthalpies in kJ/mol, from a machine-learned potential, ±2 kJ/mol)

COC1CNC(=O)C1 + Cl (hydrogen chloride) → O=C1CC(OCCl)CN1 + [H][H] (hydrogen)
Broken: C-H in COC1CNC(=O)C1 402.1, Cl-H in Cl (hydrogen chloride) 431.1
Formed: C-Cl in O=C1CC(OCCl)CN1 346.6, H-H in [H][H] (hydrogen) 435.4
ΔH = 833.2 - 782.0 = 51.2 kJ/mol

CON1CC(F)CC1=O + C (methane) → CON1CC(C)CC1=O + F (hydrogen fluoride)
Broken: C-F in CON1CC(F)CC1=O 470.4, C-H in C (methane) 438.0
Formed: C-C in CON1CC(C)CC1=O 372.2, F-H in F (hydrogen fluoride) 570.3
ΔH = 908.4 - 942.5 = -34.1 kJ/mol